Enthalpies of isomers (computed, gas phase, 298.15 K)

C13H14O2 (±0.2 kcal/mol):

isomer: ΔH relative to the lowest isomer listed (kcal/mol)
C=C/C=C(/OC)C(=O)c1ccc(C)cc1: 0.3
C=C/C=C(\OC)C(=O)c1ccc(C)cc1: 0.0

C9H17NO (±0.2 kcal/mol):

CCO[C@@H]1CC[C@H]2CCN[C@@H]21: 11.1
CCO[C@@H]1CC[C@H]2CCN[C@H]21: 0.0
CCO[C@@H]1CC[C@@H]2CCN[C@H]21: 10.7
CCO[C@@H]1CC[C@@H]2CCN[C@@H]21: 0.5

C6H9BrO (±0.18 kcal/mol):

C=C[C@@H]1C[C@@H](Br)CO1: 0.0
C=C[C@@H]1C[C@H](Br)CO1: 0.6

C10H17NO (±0.2 kcal/mol):

CC(=O)[C@@H]1CCC[C@@H](C2CC2)N1: 0.4
CC(=O)[C@@H]1CCC[C@H](C2CC2)N1: 0.0

C6H8Cl2O (±0.4 kcal/mol):

C=C(CCl)CO/C=C\Cl: 44.4
O=C1CC[C@@H](Cl)C[C@@H]1Cl: 0.0
C=C[C@@H](Cl)O/C=C/CCl: 41.5

C10H18S (±0.2 kcal/mol):

C1CCC[C@@H]2CSC[C@H]2CC1: 0.0
C1CCC[C@H]2CSC[C@H]2CC1: 2.7

C9H16N2O (±0.5 kcal/mol):

NC[C@@H]1CCN(C2CC2)C(=O)C1: 4.9
C=C[C@@H]1CCN(N(C)C)C(=O)C1: 22.9
NCN1CC[C@@H](C2CC2)CC1=O: 0.0

C9H8N4O2 (±0.7 kcal/mol):

NC(=O)N(O)c1ccc2cncnc2c1: 0.0
O=C(NCc1nnon1)c1ccccc1: 33.7
COc1noc(/N=N/c2ccccc2)n1: 52.2